Calculated enthalpies of isomers (gas phase, 298.15 K)

C8H13NOS (±0.2 kcal/mol):

{"isomer": "C[S@](=O)C[C@H](C#N)C1CCC1", "enthalpy_above_the_lowest_of_these_kcal_per_mol": 0.0}
{"isomer": "C[S@](=O)C[C@@H](C#N)C1CCC1", "enthalpy_above_the_lowest_of_these_kcal_per_mol": 0.4}

C11H12O3 (±0.6 kcal/mol):

{"isomer": "CO[C@H](O)/C=C/C(=O)c1ccccc1", "enthalpy_above_the_lowest_of_these_kcal_per_mol": 0.0}
{"isomer": "COc1ccc(C(=O)/C=C\\CO)cc1", "enthalpy_above_the_lowest_of_these_kcal_per_mol": 3.8}
{"isomer": "C=CC[C@H](O)/C=C/C(=O)c1ccco1", "enthalpy_above_the_lowest_of_these_kcal_per_mol": 21.2}
{"isomer": "CC#CCC(=O)C[C@H](O)c1ccco1", "enthalpy_above_the_lowest_of_these_kcal_per_mol": 31.5}
{"isomer": "C#CC[C@H](O)CC(=O)Cc1ccco1", "enthalpy_above_the_lowest_of_these_kcal_per_mol": 32.1}
{"isomer": "C#CCCC(=O)C[C@H](O)c1ccco1", "enthalpy_above_the_lowest_of_these_kcal_per_mol": 34.0}

C19H30O2S2 (±0.3 kcal/mol):

{"isomer": "C=C[C@]1(CO[C@H]2CCC[C@@H]3SC[C@H]4CC[C@@H]4[C@@H]23)SCC[C@H]1OC", "enthalpy_above_the_lowest_of_these_kcal_per_mol": 0.0}
{"isomer": "C=C[C@]1(CO[C@H]2CCC[C@@H]3SC[C@@H]4CC[C@@H]4[C@H]23)SCC[C@@H]1OC", "enthalpy_above_the_lowest_of_these_kcal_per_mol": 0.9}
{"isomer": "C=C[C@]1(CO[C@H]2CCC[C@H]3SC[C@H]4CC[C@@H]4[C@@H]32)SCC[C@H]1OC", "enthalpy_above_the_lowest_of_these_kcal_per_mol": 6.2}

C6H7NO5 (±0.5 kcal/mol):

{"isomer": "CC(=O)NC(=O)C(=O)CC(=O)O", "enthalpy_above_the_lowest_of_these_kcal_per_mol": 0.0}
{"isomer": "C#CCCOC(=O)OC[N+](=O)[O-]", "enthalpy_above_the_lowest_of_these_kcal_per_mol": 124.8}
{"isomer": "O=C(/C=C/[C@H](O)[C@H]1CO1)[N+](=O)[O-]", "enthalpy_above_the_lowest_of_these_kcal_per_mol": 137.0}